# Tautomeric equilibria (computed, isolated molecules, 298.15 K, ±0.5 kcal/mol)

tautomer A: tautomer B; ΔH (A to B) (kcal/mol); ΔG (A to B) (kcal/mol)
- CC(C)N1CCC(O)CC1=O: CC(C)N1CCC(O)C=C1O; 23.2; 22.9
- CNS(=O)(=O)CNC(C)=O: CNS(=O)(=O)CN=C(C)O; 12.0; 13.1
- CNS(=O)(=O)CNC(C)=O: C=C(O)NCS(=O)(=O)NC; 26.0; 27.1